Isomers of C11H11NO3, computed (isolated molecules, 298.15 K, machine-learned potential, ±3 kJ/mol)

isomer: enthalpy above the lowest of these (kJ/mol)
NC(=O)[C@@H]1COC(=O)[C@H]1c1ccccc1: 0
CC(=O)Oc1cccc2cc(CO)[nH]c12: 59
N#CC[C@@H](COc1ccccc1)C(=O)O: 86
N#CCOC(=O)[C@@H](O)Cc1ccccc1: 114